Geometry (computed, gas phase, Å, at the energy minimum)

28
C8H15NO3S
C -0.98 -1.57 -0.35
O 0.48 -0.18 3.02
H -0.65 1.19 -2.41
H 0.59 -2.17 0.97
C 1.72 1.78 -1.21
H 1.81 0.08 0.93
H -0.02 1.50 -0.01
H -2.08 0.18 -0.66
H 1.84 -0.85 -0.56
S -0.60 -0.56 2.15
H -1.94 -1.56 3.73
C 0.60 0.90 -0.68
C -1.43 -0.47 -1.27
O -1.47 -2.68 -0.34
C -0.27 0.36 -1.81
C 1.19 -0.27 0.10
H 0.77 3.59 -1.16
N 1.18 2.97 -1.86
H 2.41 2.01 -0.38
C 0.13 -1.23 0.65
H -0.68 -2.69 3.15
H 1.92 3.50 -2.31
H 2.30 1.23 -1.95
C -1.42 -1.95 2.86
H 0.35 -0.25 -2.47
O -1.59 0.41 1.79
H -2.03 -0.92 -2.05
H -2.12 -2.36 2.14

Structure: CS(=O)(=O)[C@@H]1C[C@@H](CN)CCC1=O

25
C7H13NO3S
C 1.14 -1.31 0.04
O -0.81 1.98 1.66
H 1.35 -0.04 -1.70
H -3.29 1.71 -1.77
C -0.38 0.96 1.15
H 0.29 2.01 -0.58
H -0.38 -0.15 2.95
C -2.39 1.97 -1.23
N 2.37 -2.04 -0.23
H 2.47 -2.19 -1.23
O -2.04 -0.56 -0.75
C 0.98 -1.13 1.54
H 0.25 -1.82 -0.34
H 2.34 -2.95 0.20
H -2.60 2.17 -0.18
C -0.29 -0.35 1.88
S -1.35 0.55 -1.35
H 1.87 -0.62 1.93
C 1.25 0.06 -0.62
O -0.88 0.44 -2.70
H -1.16 -0.93 1.56
H 2.15 0.54 -0.24
H -1.89 2.81 -1.69
H 0.94 -2.11 2.03
C 0.06 0.98 -0.31

Structure: CS(=O)(=O)[C@@H]1C[C@@H](N)CCC1=O